Conformers, computed (gas phase, atoms numbered as in the SMILES, hydrogens last, ±0.004 eV):

**CN(CF)C(=O)Cc1ccco1**

conformer	shape	energy above the lowest (eV)
1	C1-N2-C3-F4 77°; C1-N2-C5-O6 6°; N2-C5-C7-C8 -76°; C5-C7-C8-C9 -72°	0.000
2	C1-N2-C3-F4 -71°; C1-N2-C5-O6 -6°; N2-C5-C7-C8 -76°; C5-C7-C8-C9 -64°	0.022
3	C1-N2-C3-F4 -72°; C1-N2-C5-O6 -8°; N2-C5-C7-C8 -68°; C5-C7-C8-C9 135°	0.050
4	C1-N2-C3-F4 -79°; C1-N2-C5-O6 -7°; N2-C5-C7-C8 178°; C5-C7-C8-C9 -3°	0.053

**CN(CN)C(=O)CS(C)(=O)=O**

conformer	shape	energy above the lowest (eV)
1	C1-N2-C3-N4 -66°; N2-C3-N4-H17 -61°; C1-N2-C5-O6 -2°; N2-C5-C7-S8 -100°; C5-C7-S8-C9 -66°; hydrogen bond N4-H···O11 2.16 Å	0.000
2	C1-N2-C3-N4 -96°; N2-C3-N4-H17 -63°; C1-N2-C5-O6 170°; N2-C5-C7-S8 98°; C5-C7-S8-C9 66°	0.051
3	C1-N2-C3-N4 120°; N2-C3-N4-H17 -58°; C1-N2-C5-O6 171°; N2-C5-C7-S8 91°; C5-C7-S8-C9 65°	0.073
4	C1-N2-C3-N4 -80°; N2-C3-N4-H17 164°; C1-N2-C5-O6 170°; N2-C5-C7-S8 -88°; C5-C7-S8-C9 -59°	0.116

**CN(CN)C(=O)Cc1ccco1**

conformer	shape	energy above the lowest (eV)
1	C1-N2-C3-N4 -70°; N2-C3-N4-H18 59°; C1-N2-C5-O6 -5°; N2-C5-C7-C8 -75°; C5-C7-C8-C9 -53°	0.000
2	C1-N2-C3-N4 -89°; N2-C3-N4-H18 57°; C1-N2-C5-O6 165°; N2-C5-C7-C8 74°; C5-C7-C8-C9 42°	0.020
3	C1-N2-C3-N4 -70°; N2-C3-N4-H18 163°; C1-N2-C5-O6 -4°; N2-C5-C7-C8 -66°; C5-C7-C8-C9 -51°	0.037
4	C1-N2-C3-N4 -118°; N2-C3-N4-H18 56°; C1-N2-C5-O6 -174°; N2-C5-C7-C8 -69°; C5-C7-C8-C9 -39°	0.041
5	C1-N2-C3-N4 -82°; N2-C3-N4-H18 -79°; C1-N2-C5-O6 160°; N2-C5-C7-C8 78°; C5-C7-C8-C9 31°	0.052

**CN(CO)C(=O)CC#N**

conformer	shape	energy above the lowest (eV)
1	C1-N2-C3-O4 -72°; N2-C3-O4-H15 -77°; C1-N2-C5-O6 -5°; N2-C5-C7-C8 -53°; hydrogen bond O4-H···N9 2.26 Å	0.000
2	C1-N2-C3-O4 -95°; N2-C3-O4-H15 -71°; C1-N2-C5-O6 164°; N2-C5-C7-C8 -53°	0.031
3	C1-N2-C3-O4 -98°; N2-C3-O4-H15 -70°; C1-N2-C5-O6 167°; N2-C5-C7-C8 -52°	0.032
4	C1-N2-C3-O4 -93°; N2-C3-O4-H15 -71°; C1-N2-C5-O6 164°; N2-C5-C7-C8 72°	0.044
5	C1-N2-C3-O4 -89°; N2-C3-O4-H15 -73°; C1-N2-C5-O6 161°; N2-C5-C7-C8 -173°	0.101

17
CN(CO)C(=O)CC#N conformer 1, 0.000 eV
C -1.041 1.467 -1.103
N -0.414 0.317 -0.467
C -1.118 -0.236 0.671
O -1.058 0.572 1.810
C 0.762 -0.138 -0.967
O 1.277 0.301 -1.977
C 1.477 -1.267 -0.208
C 1.677 -0.954 1.203
N 1.774 -0.650 2.314
H -0.297 1.996 -1.687
H -1.438 2.116 -0.326
H -1.849 1.149 -1.762
H -0.754 -1.243 0.868
H -2.172 -0.301 0.406
H -0.191 0.462 2.215
H 0.927 -2.203 -0.293
H 2.439 -1.389 -0.697

17
CN(CO)C(=O)CC#N conformer 2, 0.031 eV
C -1.431 0.222 0.497
N -0.028 -0.151 0.487
C 0.588 -0.469 1.765
O 1.248 0.626 2.335
C 0.837 0.050 -0.532
O 2.048 -0.019 -0.376
C 0.276 0.361 -1.918
C -0.705 -0.617 -2.378
N -1.492 -1.394 -2.716
H -1.746 0.595 -0.471
H -1.594 1.003 1.239
H -2.049 -0.641 0.740
H -0.203 -0.760 2.449
H 1.271 -1.302 1.607
H 2.031 0.772 1.794
H 1.127 0.372 -2.593
H -0.179 1.352 -1.929

17
CN(CO)C(=O)CC#N conformer 3, 0.032 eV
C -0.864 -0.215 -1.239
N -0.197 0.451 -0.133
C -0.280 1.901 -0.056
O 0.855 2.535 -0.575
C 0.682 -0.120 0.718
O 1.381 0.543 1.471
C 0.798 -1.644 0.733
C -0.485 -2.320 0.900
N -1.515 -2.831 1.021
H -0.457 -1.207 -1.401
H -0.705 0.365 -2.146
H -1.933 -0.313 -1.051
H -0.439 2.171 0.987
H -1.128 2.218 -0.655
H 1.565 2.353 0.051
H 1.267 -1.995 -0.187
H 1.455 -1.891 1.562

17
CN(CO)C(=O)CC#N conformer 4, 0.044 eV
C -1.270 -0.091 0.860
N -0.503 0.247 -0.328
C -1.081 -0.078 -1.624
O -0.684 -1.333 -2.098
C 0.834 0.462 -0.342
O 1.481 0.462 -1.378
C 1.534 0.741 0.988
C 1.619 -0.454 1.824
N 1.658 -1.407 2.476
H -1.304 -1.170 1.016
H -0.843 0.372 1.743
H -2.283 0.286 0.740
H -2.160 -0.108 -1.506
H -0.802 0.712 -2.318
H 0.244 -1.246 -2.339
H 2.536 1.080 0.741
H 1.023 1.526 1.545

**CN(CO)C(=O)CC(C)(C)C**

conformer	shape	energy above the lowest (eV)
1	C1-N2-C3-O4 -91°; N2-C3-O4-H17 -70°; C1-N2-C5-O6 162°; N2-C5-C7-C8 -175°; C5-C7-C8-C9 179°; hydrogen bond O4-H···O6 2.25 Å	0.000
2	C1-N2-C3-O4 -92°; N2-C3-O4-H17 -70°; C1-N2-C5-O6 161°; N2-C5-C7-C8 -92°; C5-C7-C8-C9 66°; hydrogen bond O4-H···O6 2.23 Å	0.007
3	C1-N2-C3-O4 -104°; N2-C3-O4-H17 -69°; C1-N2-C5-O6 172°; N2-C5-C7-C8 111°; C5-C7-C8-C9 67°; hydrogen bond O4-H···O6 2.20 Å	0.019
4	C1-N2-C3-O4 -84°; N2-C3-O4-H17 66°; C1-N2-C5-O6 -7°; N2-C5-C7-C8 95°; C5-C7-C8-C9 -67°	0.103

**CN(CO)C(=O)CN**

conformer	shape	energy above the lowest (eV)
1	C1-N2-C3-O4 -79°; N2-C3-O4-H14 -70°; C1-N2-C5-O6 -9°; N2-C5-C7-N8 -72°; C5-C7-N8-H17 -67°; hydrogen bond O4-H···N8 2.02 Å	0.000
2	C1-N2-C3-O4 -90°; N2-C3-O4-H14 -71°; C1-N2-C5-O6 162°; N2-C5-C7-N8 -173°; C5-C7-N8-H17 63°; hydrogen bond O4-H···O6 2.29 Å	0.044
3	C1-N2-C3-O4 -94°; N2-C3-O4-H14 -71°; C1-N2-C5-O6 167°; N2-C5-C7-N8 173°; C5-C7-N8-H17 15°; hydrogen bond N8-H···O6 2.12 Å	0.088

18
CN(CO)C(=O)CN conformer 1, 0.000 eV
C -1.367 1.121 -1.421
N -0.365 0.250 -0.829
C -0.798 -1.098 -0.529
O -1.544 -1.198 0.652
C 0.733 0.818 -0.253
O 0.998 2.006 -0.356
C 1.642 -0.081 0.574
N 0.968 -0.436 1.833
H -1.676 0.717 -2.384
H -2.238 1.192 -0.770
H -0.935 2.105 -1.558
H 0.071 -1.754 -0.503
H -1.447 -1.419 -1.340
H -0.900 -1.034 1.360
H 1.882 -1.000 0.042
H 2.562 0.484 0.718
H 0.866 0.399 2.398
H 1.548 -1.072 2.365

18
CN(CO)C(=O)CN conformer 2, 0.044 eV
C 1.524 0.144 1.008
N 0.787 0.010 -0.236
C 1.357 0.614 -1.425
O 0.933 1.937 -1.624
C -0.556 -0.210 -0.282
O -1.196 0.007 -1.304
C -1.244 -0.735 0.975
N -2.636 -1.080 0.789
H 2.559 -0.147 0.839
H 1.507 1.171 1.376
H 1.114 -0.510 1.770
H 1.093 -0.010 -2.276
H 2.436 0.641 -1.302
H 0.005 1.875 -1.875
H -0.704 -1.606 1.347
H -1.165 0.030 1.751
H -2.704 -1.832 0.115
H -3.110 -0.300 0.353

18
CN(CO)C(=O)CN conformer 3, 0.088 eV
C -0.987 0.665 -1.378
N 0.230 0.520 -0.599
C 1.514 0.698 -1.250
O 2.072 -0.507 -1.703
C 0.266 -0.141 0.588
O 1.331 -0.461 1.103
C -1.060 -0.461 1.257
N -0.848 -1.296 2.422
H -0.832 1.447 -2.116
H -1.814 0.968 -0.742
H -1.255 -0.256 -1.898
H 1.363 1.326 -2.122
H 2.180 1.192 -0.545
H 2.338 -0.986 -0.911
H -1.696 -0.972 0.530
H -1.551 0.491 1.487
H 0.135 -1.260 2.667
H -1.383 -0.966 3.210